Electron affinities of radicals (calculated, isolated molecules, 298.15 K, machine-learned potential, ±0.5 kcal/mol):

radical	anion	electron affinity (kcal/mol)
[CH2]C(=O)OCC(N)O	[CH2-]C(=O)OCC(N)O	53.9
CC(=O)OCC([NH])O	CC(=O)OCC([NH-])O	39.0
CC(=O)OCC(N)[O]	CC(=O)OCC(N)[O-]	55.7
[CH2]C(=O)OCC(O)C#N	[CH2-]C(=O)OCC(O)C#N	62.5
CC(=O)OCC([O])C#N	CC(=O)OCC([O-])C#N	72.6
[CH2]C(=O)OCC(O)O	[CH2-]C(=O)OCC(O)O	56.2
CC(=O)OCC([O])O	CC(=O)OCC([O-])O	65.4
[CH2]C(=O)OCC(O)c1ccc(Cl)cc1	[CH2-]C(=O)OCC(O)c1ccc(Cl)cc1	57.9
CC(=O)OCC([O])c1ccc(Cl)cc1	CC(=O)OCC([O-])c1ccc(Cl)cc1	63.2
[CH2]C(=O)OCC(O)c1ccncc1	[CH2-]C(=O)OCC(O)c1ccncc1	58.4
CC(=O)OCC([O])c1ccncc1	CC(=O)OCC([O-])c1ccncc1	64.4
CC(C)(C)C([O])CC1CCC1	CC(C)(C)C([O-])CC1CCC1	49.3